## Enthalpies of isomers of C8H13NO3 (computed, isolated molecules, 298.15 K, from a machine-learned potential, ±0.5 kcal/mol)

isomer: enthalpy above the lowest of these (kcal/mol)
- COCCC(=O)/N=C\CC(C)=O: 28.7
- C=CCC(=O)N(C)COC(C)=O: 11.4
- CN(CC(=O)O)C(=O)CC1CC1: 12.2
- CN(CC1CC1)C(=O)CC(=O)O: 9.9
- CC(=O)CN(C)C(=O)C[C@H]1CO1: 33.7
- C=C(C)CN(C)C(=O)CC(=O)O: 0.0
- CC(=O)CC(=O)N(C)CC(C)=O: 3.3
- C=CCN(C)C(=O)CCC(=O)O: 3.0
- C=CCN(C)C(=O)CC(=O)OC: 16.2
- C=CCN(C)C(=O)COC(C)=O: 14.4
- C=CCC(=O)N(C)CC(=O)OC: 15.7
- CC(=O)CCC(=O)NC[C@H]1CO1: 24.3